Conformers of CC(C)[C@H](CCc1ccccc1)CCC1CC1 (computed, isolated molecules, atoms numbered as in the SMILES, hydrogens last, from a machine-learned potential, ±0.1 kcal/mol):

conformer: shape | relative energy (kcal/mol)
- 1: C1-C2-C4-C5 -157°; C2-C4-C5-C6 81°; C4-C5-C6-C7 66°; C5-C6-C7-C8 73°; C2-C4-C13-C14 -165° | 0.00
- 2: C1-C2-C4-C5 -171°; C2-C4-C5-C6 59°; C4-C5-C6-C7 57°; C5-C6-C7-C8 -113°; C2-C4-C13-C14 -174° | 0.55
- 3: C1-C2-C4-C5 -174°; C2-C4-C5-C6 -63°; C4-C5-C6-C7 -179°; C5-C6-C7-C8 -88°; C2-C4-C13-C14 178° | 1.07
- 4: C1-C2-C4-C5 63°; C2-C4-C5-C6 167°; C4-C5-C6-C7 -174°; C5-C6-C7-C8 -91°; C2-C4-C13-C14 -53° | 1.40
- 5: C1-C2-C4-C5 66°; C2-C4-C5-C6 89°; C4-C5-C6-C7 64°; C5-C6-C7-C8 -114°; C2-C4-C13-C14 -155° | 1.51